Computed reaction thermochemistry (gas phase, 298.15 K, ±3 kJ/mol)

reaction: type; heat of reaction (kJ/mol)
CC(=O)Oc1cscc1C1CC1 + [H][H] → CCCc1cscc1OC(C)=O: opening of the three-membered ring with hydrogen; -152
CC(=O)Oc1cscc1C1CC1 + ClCl → CC(=O)Oc1csc(Cl)c1C1CC1 + Cl: chlorination of the aromatic ring; -108
NCc1nc2ccc(F)cc2[nH]1 + O[N+](=O)[O-] → NCc1nc2ccc(F)c([N+](=O)[O-])c2[nH]1 + O: nitration of the aromatic ring with nitric acid; -109
NCc1nc2ccc(F)cc2[nH]1 + ClCl → NCc1nc2cc(Cl)c(F)cc2[nH]1 + Cl: chlorination of the aromatic ring; -110
CC(=O)c1cccc(S)c1F + NO → CC(=NO)c1cccc(S)c1F + O: oxime formation; -45
CC(=O)c1cccc(S)c1F + ClCl → O=C(CCl)c1cccc(S)c1F + Cl: chlorination of a saturated carbon; -101
C=Cc1cccc2ccc(C3CC3)cc12 + ClCl → C=Cc1cccc2ccc(C3(Cl)CC3)cc12 + Cl: chlorination of a saturated carbon; -119
C=Cc1cccc2ccc(C3CC3)cc12 + O → CC(O)c1cccc2ccc(C3CC3)cc12: addition of water to the C=C bond; -42
CCC1CCN(S(C)(=O)=O)C(=O)C1 + ClCl → CCC1CC(=O)N(S(C)(=O)=O)C(Cl)C1 + Cl: chlorination of a saturated carbon; -136
CCC1CCN(S(C)(=O)=O)C(=O)C1 + C → CC + CC1CCN(S(C)(=O)=O)C(=O)C1: exchange of groups with methane; 10
[SiH3]C1C=COC1 + BrBr → [SiH3]C1COC(Br)C1Br: addition of bromine to the C=C bond; -125
[SiH3]C1C=COC1 + Cl → [SiH3]C1COCC1Cl: addition of hydrogen chloride to the C=C bond; -48